Computed heats of reaction (gas phase, 298.15 K, ±0.03 eV)

reaction: type; reaction enthalpy (eV)
Oc1ccncc1S + ClCl -> Oc1cc(Cl)ncc1S + Cl: chlorination of the aromatic ring; -1.315
Oc1ccncc1S + O[N+](=O)[O-] -> O=[N+]([O-])c1nccc(O)c1S + O: nitration of the aromatic ring with nitric acid; -1.109
C=CCCCCBr + Br -> BrCCCCCCBr: addition of hydrogen bromide to the C=C bond; -0.727
C=CCCCCBr + ClCl -> C=CCCCC(Cl)Br + Cl: chlorination of a saturated carbon; -1.169